**Enthalpies of isomers of C5H5BrO2, calculated (isolated molecules, 298.15 K, machine-learned potential, ±0.4 kcal/mol)**

isomer,enthalpy above the lowest of these (kcal/mol)
C#C[C@@H](O)C(=O)CBr,28.4
COC(=O)C#CCBr,20.5
C=CCC(=O)C(=O)Br,0.0